# Bonds broken and formed (computed, gas phase, 298.15 K, bond dissociation enthalpies in kJ/mol, from a machine-learned potential, ±2 kJ/mol)

Cc1ncc([N+](=O)[O-])cn1 + chloromethane (CCl) -> CCc1ncc([N+](=O)[O-])cn1 + hydrogen chloride (Cl): ΔH -30.9 kJ/mol
  broken: C-H in Cc1ncc([N+](=O)[O-])cn1 385.6, C-Cl in chloromethane (CCl) 349.7
  formed: C-C in CCc1ncc([N+](=O)[O-])cn1 335.1, H-Cl in hydrogen chloride (Cl) 431.1

Clc1cnc(C2CC2)nc1 + methane (C) -> methylcyclopropane (CC1CC1) + Clc1cncnc1: ΔH 45.7 kJ/mol
  broken: C-C in Clc1cnc(C2CC2)nc1 480.0, C-H in methane (C) 438.0
  formed: C-C in methylcyclopropane (CC1CC1) 412.3, C-H in Clc1cncnc1 460.0

Clc1cnc(Cc2ccccc2)nc1 + hydrogen fluoride (F) -> fluorobenzene (Fc1ccccc1) + Cc1ncc(Cl)cn1: ΔH 43.9 kJ/mol
  broken: C-C in Clc1cnc(Cc2ccccc2)nc1 388.4, F-H in hydrogen fluoride (F) 570.3
  formed: C-F in fluorobenzene (Fc1ccccc1) 529.5, C-H in Cc1ncc(Cl)cn1 385.3

Clc1cncnc1 + bromine (BrBr) -> Clc1cnc(Br)nc1 + hydrogen bromide (Br): ΔH -38.1 kJ/mol
  broken: C-H in Clc1cncnc1 460.0, Br-Br in bromine (BrBr) 192.5
  formed: C-Br in Clc1cnc(Br)nc1 325.9, H-Br in hydrogen bromide (Br) 364.7

FC(F)(F)c1cnc(-c2ccccc2)nc1 + chlorine (ClCl) -> FC(F)(F)c1cnc(-c2ccccc2Cl)nc1 + hydrogen chloride (Cl): ΔH -99.9 kJ/mol
  broken: C-H in FC(F)(F)c1cnc(-c2ccccc2)nc1 476.9, Cl-Cl in chlorine (ClCl) 242.0
  formed: C-Cl in FC(F)(F)c1cnc(-c2ccccc2Cl)nc1 387.7, H-Cl in hydrogen chloride (Cl) 431.1

FC(F)(F)c1cnc(Cc2ccccc2)nc1 + chlorine (ClCl) -> FC(F)(F)c1cnc(CCl)nc1 + chlorobenzene (Clc1ccccc1): ΔH -73.5 kJ/mol
  broken: C-C in FC(F)(F)c1cnc(Cc2ccccc2)nc1 390.5, Cl-Cl in chlorine (ClCl) 242.0
  formed: C-Cl in FC(F)(F)c1cnc(CCl)nc1 300.6, C-Cl in chlorobenzene (Clc1ccccc1) 405.4

FC(F)(F)c1cnc(Cl)nc1 + methane (C) -> chloromethane (CCl) + FC(F)(F)c1cncnc1: ΔH 20.7 kJ/mol
  broken: Cl-C in FC(F)(F)c1cnc(Cl)nc1 391.1, C-H in methane (C) 438.0
  formed: Cl-C in chloromethane (CCl) 349.7, C-H in FC(F)(F)c1cncnc1 458.7